**Bond strengths, calculated (gas phase, 298.15 K, ±2 kJ/mol)**

COC(C)(O)CCl:

bond: radicals formed, bond dissociation enthalpy (kJ/mol)
O-H: COC(C)([O])CCl + [H] (hydrogen atom), 453.7
C-H: [CH2]C(O)(CCl)OC + [H] (hydrogen atom), 430.7
C-H: COC(C)(O)[CH]Cl + [H] (hydrogen atom), 414.3
C-H: [CH2]OC(C)(O)CCl + [H] (hydrogen atom), 409.9
C-O: CO[C](C)CCl + [OH] (hydroxyl radical), 403.1
C-O: C[O] (methoxy radical) + C[C](O)CCl, 365.3
C-C: CO[C](O)CCl + [CH3] (methyl radical), 365.1
C-C: CO[C](C)O + [CH2]Cl, 361.4
C-Cl: [CH2]C(C)(O)OC + [Cl] (chlorine atom), 359.4
C-O: [CH3] (methyl radical) + CC([O])(O)CCl, 356.9

CCCC(CCCO)c1ccccc1:

C-H: CCCC(CCCO)c1cc[c]cc1 + [H] (hydrogen atom), 472.3
C-H: CCCC(CCCO)c1c[c]ccc1 + [H] (hydrogen atom), 470.0
C-H: CCCC(CCCO)c1[c]cccc1 + [H] (hydrogen atom), 469.0
O-H: CCCC(CCC[O])c1ccccc1 + [H] (hydrogen atom), 438.2
C-C: CCC[CH]CCCO + [c]1ccccc1 (phenyl radical), 427.5
C-H: [CH2]CCC(CCCO)c1ccccc1 + [H] (hydrogen atom), 425.5
C-H: CC[CH]C(CCCO)c1ccccc1 + [H] (hydrogen atom), 415.0
C-H: CCCC([CH]CCO)c1ccccc1 + [H] (hydrogen atom), 414.7
C-H: C[CH]CC(CCCO)c1ccccc1 + [H] (hydrogen atom), 413.2
C-H: CCCC(C[CH]CO)c1ccccc1 + [H] (hydrogen atom), 410.2
C-H: CCCC(CC[CH]O)c1ccccc1 + [H] (hydrogen atom), 398.5
C-O: [CH2]CCC(CCC)c1ccccc1 + [OH] (hydroxyl radical), 394.0
C-C: [CH2]C(CCC)c1ccccc1 + [CH2]CO, 376.1
C-C: [CH3] (methyl radical) + [CH2]CC(CCCO)c1ccccc1, 374.6
C-C: [CH2]C (ethyl radical) + [CH2]C(CCCO)c1ccccc1, 373.3
C-H: CCC[C](CCCO)c1ccccc1 + [H] (hydrogen atom), 369.5
C-C: [CH2]CC(CCC)c1ccccc1 + [CH2]O, 362.0
C-C: CCC[CH]c1ccccc1 + [CH2]CCO, 323.9
C-C: [CH2]CC + OCCC[CH]c1ccccc1, 322.8

CC(C)(C)CC#CCCc1ccccc1:

C-C: [CH2]C(C)(C)C + [C]#CCCc1ccccc1, 530.6
C-C: [C]#CCC(C)(C)C + [CH2]Cc1ccccc1, 526.0
C-H: CC(C)(C)CC#CCCc1cc[c]cc1 + [H] (hydrogen atom), 472.1
C-H: CC(C)(C)CC#CCCc1c[c]ccc1 + [H] (hydrogen atom), 470.6
C-H: CC(C)(C)CC#CCCc1[c]cccc1 + [H] (hydrogen atom), 467.9
C-C: [CH2]CC#CCC(C)(C)C + [c]1ccccc1 (phenyl radical), 437.1
C-H: [CH2]C(C)(C)CC#CCCc1ccccc1 + [H] (hydrogen atom), 429.7
C-H: CC(C)(C)CC#CC[CH]c1ccccc1 + [H] (hydrogen atom), 376.0
C-H: CC(C)(C)[CH]C#CCCc1ccccc1 + [H] (hydrogen atom), 373.0
C-C: [CH3] (methyl radical) + C[C](C)CC#CCCc1ccccc1, 371.8
C-H: CC(C)(C)CC#C[CH]Cc1ccccc1 + [H] (hydrogen atom), 367.7
C-C: C[C](C)C (tert-butyl radical) + [CH2]C#CCCc1ccccc1, 324.1
C-C: [CH2]C#CCC(C)(C)C + [CH2]c1ccccc1 (benzyl radical), 280.3